Conformers (calculated, isolated molecules, atoms numbered as in the SMILES, hydrogens last, ±0.1 kcal/mol)

C=C[C@H](C[C@H](C=C)C(F)(F)F)C(N)=O:

conformer: shape | ΔE (kcal/mol)
- 1: C1-C2-C3-C4 -118°; C2-C3-C4-C5 176°; C3-C4-C5-C6 -57°; C4-C5-C6-C7 117°; C4-C5-C8-F9 63° | 0.00
- 2: C1-C2-C3-C4 8°; C2-C3-C4-C5 172°; C3-C4-C5-C6 -70°; C4-C5-C6-C7 106°; C4-C5-C8-F9 -60° | 0.25
- 3: C1-C2-C3-C4 110°; C2-C3-C4-C5 175°; C3-C4-C5-C6 -60°; C4-C5-C6-C7 115°; C4-C5-C8-F9 -177° | 0.79
- 4: C1-C2-C3-C4 11°; C2-C3-C4-C5 167°; C3-C4-C5-C6 -72°; C4-C5-C6-C7 -12°; C4-C5-C8-F9 58° | 1.89
- 5: C1-C2-C3-C4 -120°; C2-C3-C4-C5 58°; C3-C4-C5-C6 -168°; C4-C5-C6-C7 -6°; C4-C5-C8-F9 55° | 1.92

C=C[C@@H](C[C@H](C=C)C(F)(F)F)SC:

- 1: C1-C2-C3-C4 128°; C2-C3-C4-C5 -64°; C3-C4-C5-C6 -65°; C4-C5-C6-C7 119°; C4-C5-C8-F9 -58° | 0.00
- 2: C1-C2-C3-C4 127°; C2-C3-C4-C5 180°; C3-C4-C5-C6 -169°; C4-C5-C6-C7 115°; C4-C5-C8-F9 176° | 1.77
- 3: C1-C2-C3-C4 122°; C2-C3-C4-C5 -65°; C3-C4-C5-C6 -65°; C4-C5-C6-C7 121°; C4-C5-C8-F9 -58° | 1.90
- 4: C1-C2-C3-C4 -11°; C2-C3-C4-C5 -177°; C3-C4-C5-C6 -150°; C4-C5-C6-C7 117°; C4-C5-C8-F9 -175° | 2.12